## Proton affinities, computed (gas phase, 298.15 K, ±2 kJ/mol)

### CC(=O)CC1=NOCC1

ion formed,atom,proton affinity (kJ/mol)
CC(=O)CC1=[NH+]OCC1,N,907
CC(=O)CC1=N[OH+]CC1,O,812

### COC(=O)NC(=S)NC#N

ion formed,atom,proton affinity (kJ/mol)
COC(=O)NC(=[SH+])NC#N,S,830
COC(=O)NC(=S)NC#[NH+],N,826
COC(=[OH+])NC(=S)NC#N,O,822

### CC(C)C1CC(CN)CCC1=O

ion formed,atom,proton affinity (kJ/mol)
CC(C)C1CC(C[NH3+])CCC1=O,N,918
CC(C)C1CC(CN)CCC1=[OH+],O,865